Geometry, calculated (isolated molecules, Å, at the energy minimum)

27
C12H14S
H -2.3083 -2.6690 1.2466
C -2.1096 -2.7619 3.4442
C 2.0524 2.0673 -2.5800
C -0.8284 -1.3142 1.8396
H 3.8069 4.0762 -4.6125
H -3.8072 -2.8613 4.7943
H -1.4384 -2.3193 4.1818
H -3.7401 -1.3873 3.8237
C 1.6891 1.5401 -1.2834
H -0.2740 -0.8891 2.6712
C -3.5617 -2.4617 3.8115
C 0.7524 0.6001 -1.0446
C 3.1215 3.3445 -4.2148
H -1.0594 -1.2457 -0.3156
H 0.9842 0.5378 1.1065
H 0.1984 0.1723 -1.8750
C -0.5068 -0.8235 0.5182
C 2.9958 3.0337 -2.8358
H 2.1545 2.6372 -6.0603
C -1.7555 -2.2527 2.0848
C 2.2720 2.6090 -4.9905
S 1.3179 1.5394 -4.0511
H -4.2451 -2.9053 3.0876
H -1.9510 -3.8428 3.4782
H 3.5738 3.4998 -2.0518
H 2.2354 1.9612 -0.4461
C 0.4312 0.1151 0.2733

Structure: CC/C=C/C=C/C=C/c1cccs1